Conformers (computed, isolated molecules, atoms numbered as in the SMILES, hydrogens last, ±0.4 kJ/mol)

CSc1cccc(CCF)c1:

conformer: shape, relative energy (kJ/mol)
- 1: C1-S2-C3-C4 -179°; C6-C7-C8-C9 94°; C7-C8-C9-F10 179°, 0.00
- 2: C1-S2-C3-C4 179°; C6-C7-C8-C9 -97°; C7-C8-C9-F10 -66°, 0.62
- 3: C1-S2-C3-C4 -59°; C6-C7-C8-C9 -91°; C7-C8-C9-F10 -180°, 4.32
- 4: C1-S2-C3-C4 -124°; C6-C7-C8-C9 -88°; C7-C8-C9-F10 180°, 4.37
- 5: C1-S2-C3-C4 98°; C6-C7-C8-C9 88°; C7-C8-C9-F10 -180°, 4.74

CSc1cccc(CCc2ccccc2)c1:

- 1: C1-S2-C3-C4 -174°; C6-C7-C8-C9 90°; C7-C8-C9-C10 62°; C8-C9-C10-C11 -97°, 0.00
- 2: C1-S2-C3-C4 -66°; C6-C7-C8-C9 -95°; C7-C8-C9-C10 61°; C8-C9-C10-C11 80°, 9.29

CSc1cccc(CS)c1:

- 1: C1-S2-C3-C4 -178°; C6-C7-C8-S9 113°; C7-C8-S9-H19 -55°, 0.00
- 2: C1-S2-C3-C4 -1°; C6-C7-C8-S9 -68°; C7-C8-S9-H19 -56°, 0.72
- 3: C1-S2-C3-C4 -2°; C6-C7-C8-S9 -109°; C7-C8-S9-H19 54°, 1.52
- 4: C1-S2-C3-C4 -52°; C6-C7-C8-S9 -77°; C7-C8-S9-H19 -55°, 5.13
- 5: C1-S2-C3-C4 123°; C6-C7-C8-S9 74°; C7-C8-S9-H19 56°, 5.36

CSc1cccc(Cc2ccc(N)cc2)c1:

- 1: C1-S2-C3-C4 -178°; C6-C7-C8-C9 161°; C7-C8-C9-C10 -76°; C11-C12-N13-H27 -157°, 0.00
- 2: C1-S2-C3-C4 178°; C6-C7-C8-C9 -138°; C7-C8-C9-C10 -118°; C11-C12-N13-H27 -157°, 0.10
- 3: C1-S2-C3-C4 -1°; C6-C7-C8-C9 65°; C7-C8-C9-C10 -114°; C11-C12-N13-H27 27°, 2.20
- 4: C1-S2-C3-C4 -2°; C6-C7-C8-C9 110°; C7-C8-C9-C10 -68°; C11-C12-N13-H27 156°, 2.95
- 5: C1-S2-C3-C4 0°; C6-C7-C8-C9 -108°; C7-C8-C9-C10 -133°; C11-C12-N13-H27 -27°, 3.13

CSc1cccc(Cc2cccs2)c1:

- 1: C1-S2-C3-C4 -176°; C6-C7-C8-C9 150°; C7-C8-C9-C10 108°, 0.00
- 2: C1-S2-C3-C4 -1°; C6-C7-C8-C9 53°; C7-C8-C9-C10 -112°, 1.84
- 3: C1-S2-C3-C4 -175°; C6-C7-C8-C9 130°; C7-C8-C9-C10 -76°, 2.49
- 4: C1-S2-C3-C4 3°; C6-C7-C8-C9 90°; C7-C8-C9-C10 -88°, 4.55
- 5: C1-S2-C3-C4 -61°; C6-C7-C8-C9 -57°; C7-C8-C9-C10 118°, 6.46

C[Si](C)(C)Cc1cccc(-c2ccccc2)c1:

- 1: C1-Si2-C5-C6 -180°; Si2-C5-C6-C7 -92°; C9-C10-C11-C12 -38°, 0.00
- 2: C1-Si2-C5-C6 176°; Si2-C5-C6-C7 89°; C9-C10-C11-C12 -142°, 0.11
- 3: C1-Si2-C5-C6 62°; Si2-C5-C6-C7 91°; C9-C10-C11-C12 -38°, 0.62
- 4: C1-Si2-C5-C6 -180°; Si2-C5-C6-C7 -87°; C9-C10-C11-C12 40°, 0.63